# Bond dissociation enthalpy by substituent, calculated (isolated molecules, 298.15 K, from a machine-learned potential, ±2 kJ/mol)

substituent,molecule,product,bond dissociation enthalpy (kJ/mol)
dimethylamino,CCc1ccc2ccc(N(C)C)cc2n1,CCc1c[c]c2ccc(N(C)C)cc2n1 + [H],468.4
amino,CCc1ccc2ccc(N)cc2n1,CCc1c[c]c2ccc(N)cc2n1 + [H],468.5
cyclopropyl,CCc1ccc2ccc(C3CC3)cc2n1,CCc1c[c]c2ccc(C3CC3)cc2n1 + [H],469.0
tert-butyl,CCc1ccc2ccc(C(C)(C)C)cc2n1,CCc1c[c]c2ccc(C(C)(C)C)cc2n1 + [H],469.1
ethyl,CCc1ccc2ccc(CC)nc2c1,CCc1ccc2[c]cc(CC)nc2c1 + [H],469.1
methyl,CCc1ccc2ccc(C)cc2n1,CCc1c[c]c2ccc(C)cc2n1 + [H],469.1
isopropyl,CCc1ccc2ccc(C(C)C)cc2n1,CCc1c[c]c2ccc(C(C)C)cc2n1 + [H],469.1
aminomethyl,CCc1ccc2ccc(CN)cc2n1,CCc1c[c]c2ccc(CN)cc2n1 + [H],469.1
methoxy,CCc1ccc2ccc(OC)cc2n1,CCc1c[c]c2ccc(OC)cc2n1 + [H],469.2
phenyl,CCc1ccc2ccc(-c3ccccc3)cc2n1,CCc1c[c]c2ccc(-c3ccccc3)cc2n1 + [H],469.3
hydroxy,CCc1ccc2ccc(O)cc2n1,CCc1c[c]c2ccc(O)cc2n1 + [H],469.3
H,CCc1ccc2ccccc2n1,CCc1c[c]c2ccccc2n1 + [H],469.3
methylthio,CCc1ccc2ccc(SC)cc2n1,CCc1c[c]c2ccc(SC)cc2n1 + [H],469.5
vinyl,C=Cc1ccc2ccc(CC)nc2c1,C=Cc1ccc2[c]cc(CC)nc2c1 + [H],469.5
hydroxymethyl,CCc1ccc2ccc(CO)cc2n1,CCc1c[c]c2ccc(CO)cc2n1 + [H],469.6
acetamido,CCc1ccc2ccc(NC(C)=O)cc2n1,CCc1c[c]c2ccc(NC(C)=O)cc2n1 + [H],469.7
mercapto,CCc1ccc2ccc(S)cc2n1,CCc1c[c]c2ccc(S)cc2n1 + [H],469.7
fluoro,CCc1ccc2ccc(F)cc2n1,CCc1c[c]c2ccc(F)cc2n1 + [H],469.9
acetoxy,CCc1ccc2ccc(OC(C)=O)cc2n1,CCc1c[c]c2ccc(OC(C)=O)cc2n1 + [H],469.9
ethynyl,C#Cc1ccc2ccc(CC)nc2c1,C#Cc1ccc2[c]cc(CC)nc2c1 + [H],469.9
chloro,CCc1ccc2ccc(Cl)cc2n1,CCc1c[c]c2ccc(Cl)cc2n1 + [H],470.2
methoxycarbonyl,CCc1ccc2ccc(C(=O)OC)cc2n1,CCc1c[c]c2ccc(C(=O)OC)cc2n1 + [H],470.2
bromo,CCc1ccc2ccc(Br)cc2n1,CCc1c[c]c2ccc(Br)cc2n1 + [H],470.2
carbamoyl,CCc1ccc2ccc(C(N)=O)cc2n1,CCc1c[c]c2ccc(C(N)=O)cc2n1 + [H],470.4
acetyl,CCc1ccc2ccc(C(C)=O)cc2n1,CCc1c[c]c2ccc(C(C)=O)cc2n1 + [H],470.4
carboxy,CCc1ccc2ccc(C(=O)O)cc2n1,CCc1c[c]c2ccc(C(=O)O)cc2n1 + [H],470.4
formyl,CCc1ccc2ccc(C=O)cc2n1,CCc1c[c]c2ccc(C=O)cc2n1 + [H],470.7
trifluoromethyl,CCc1ccc2ccc(C(F)(F)F)cc2n1,CCc1c[c]c2ccc(C(F)(F)F)cc2n1 + [H],470.7
methylsulfonyl,CCc1ccc2ccc(S(C)(=O)=O)cc2n1,CCc1c[c]c2ccc(S(C)(=O)=O)cc2n1 + [H],470.9
cyano,CCc1ccc2ccc(C#N)cc2n1,CCc1c[c]c2ccc(C#N)cc2n1 + [H],471.1
nitro,CCc1ccc2ccc([N+](=O)[O-])cc2n1,CCc1c[c]c2ccc([N+](=O)[O-])cc2n1 + [H],471.2

substituent,molecule,product,bond dissociation enthalpy (kJ/mol)
H,2-ethylthiophene (CCc1cccs1),C[CH]c1cccs1 + [H],352.7
methylsulfinyl,CS(=O)CCc1cccs1,CS(=O)C[CH]c1cccs1 + [H],354.0
formyl,O=CCCc1cccs1,O=CC[CH]c1cccs1 + [H],354.7
aminomethyl,NCCCc1cccs1,NCC[CH]c1cccs1 + [H],355.8
ethyl,CCCCc1cccs1,CCC[CH]c1cccs1 + [H],356.0
carboxy,O=C(O)CCc1cccs1,O=C(O)C[CH]c1cccs1 + [H],356.7
methoxycarbonyl,COC(=O)CCc1cccs1,COC(=O)C[CH]c1cccs1 + [H],357.1
4-pyridyl,c1csc(CCc2ccncc2)c1,[CH](Cc1ccncc1)c1cccs1 + [H],362.8